# Computed electron affinities of radicals (isolated molecules, 298.15 K, machine-learned potential, ±2 kJ/mol)

| radical | anion | electron affinity (kJ/mol) |
| --- | --- | --- |
| C=CC([N]C=CS)C(F)F | C=CC([N-]C=CS)C(F)F | 177.6 |
| C=CC(NC=C[S])C(F)F | C=CC(NC=C[S-])C(F)F | 184.4 |
| C=C[C](NC=CSC)C(=O)OC | C=C[C-](NC=CSC)C(=O)OC | 168.4 |
| C=CC([N]C=CSC)C(=O)OC | C=CC([N-]C=CSC)C(=O)OC | 176.5 |